# Computed conformers of CN[C@H]1[C@H]2C[C@H]2C[C@@H](C)[C@H]1OC(F)(F)F (isolated molecules, atoms numbered as in the SMILES, hydrogens last, ±0.1 kcal/mol)

| conformer | shape | ΔE (kcal/mol) |
| --- | --- | --- |
| 1 | C1-N2-C3-C4 57°; C8-C10-O11-C12 -117°; C10-O11-C12-F13 176° | 0.00 |
| 2 | C1-N2-C3-C4 148°; C8-C10-O11-C12 -122°; C10-O11-C12-F13 -57° | 0.99 |
| 3 | C1-N2-C3-C4 63°; C8-C10-O11-C12 -121°; C10-O11-C12-F13 -178° | 1.45 |
| 4 | C1-N2-C3-C4 -49°; C8-C10-O11-C12 -121°; C10-O11-C12-F13 -178° | 2.59 |